**Calculated conformers (isolated molecules, atoms numbered as in the SMILES, hydrogens last, from a machine-learned potential, ±0.004 eV)**

**BCC(=O)O**

conformer,shape,ΔE (eV)
1,H6-B1-C2-C3 171°; B1-C2-C3-O4 -99°; C2-C3-O5-H10 -177°,0.000
2,H6-B1-C2-C3 -30°; B1-C2-C3-O4 -135°; C2-C3-O5-H10 -8°,0.226
3,H6-B1-C2-C3 176°; B1-C2-C3-O4 -93°; C2-C3-O5-H10 3°,0.258

**CCC[C@H](N=O)C(=O)OC**

conformer,shape,ΔE (eV)
1,C1-C2-C3-C4 -61°; C2-C3-C4-N5 -64°; C3-C4-N5-O6 114°; C3-C4-C7-O8 -10°; C4-C7-O9-C10 -180°,0.000
2,C1-C2-C3-C4 179°; C2-C3-C4-N5 177°; C3-C4-N5-O6 98°; C3-C4-C7-O8 -124°; C4-C7-O9-C10 179°,0.002
3,C1-C2-C3-C4 60°; C2-C3-C4-N5 173°; C3-C4-N5-O6 98°; C3-C4-C7-O8 -119°; C4-C7-O9-C10 -180°,0.008
4,C1-C2-C3-C4 177°; C2-C3-C4-N5 56°; C3-C4-N5-O6 108°; C3-C4-C7-O8 -21°; C4-C7-O9-C10 179°,0.016
5,C1-C2-C3-C4 179°; C2-C3-C4-N5 -75°; C3-C4-N5-O6 -7°; C3-C4-C7-O8 24°; C4-C7-O9-C10 -176°,0.023